Distorted molecules, computed positions (Å), relaxed positions (Å), forces (eV/Å, ±0.009) and work on the way back, half of force times distance (eV). Atoms in the order of the SMILES, hydrogens last

COc1ccc([C@@H](O)[C@H](O)Cc2cccs2)cc1:

atom x y z x0 y0 z0 Fx Fy Fz work
C1 0.620 -3.379 4.238 0.571 -3.438 4.251 -3.621 -1.049 2.155 0.134
O2 1.214 -2.210 3.979 1.258 -2.235 3.973 2.557 0.540 0.949 0.047
C3 0.658 -1.359 3.137 0.645 -1.357 3.137 6.475 1.708 3.533 -0.040
C4 1.386 -0.183 3.006 1.344 -0.174 2.880 -4.170 3.776 -4.901 0.413
C5 0.755 0.882 2.097 0.804 0.784 2.043 -0.370 -8.938 3.246 0.341
C6 -0.420 0.602 1.363 -0.443 0.588 1.442 1.966 0.118 3.445 0.113
C7 -0.968 1.542 0.524 -1.001 1.609 0.493 -3.965 5.110 -5.067 0.315
O8 -0.892 2.951 1.034 -0.829 2.898 1.053 0.352 -6.137 5.060 0.222
C9 -0.278 1.533 -0.978 -0.317 1.558 -0.869 -0.549 0.681 4.211 0.249
O10 -0.991 2.563 -1.612 -0.896 2.622 -1.613 0.430 -0.328 -0.044 0.011
C11 -0.535 0.166 -1.619 -0.511 0.221 -1.581 2.876 1.684 -0.812 0.065
C12 0.017 0.111 -2.985 0.073 0.244 -2.959 3.849 0.249 1.815 0.148
C13 -0.473 0.429 -4.131 -0.571 0.488 -4.143 -8.028 2.020 -4.914 0.482
C14 0.219 0.489 -5.327 0.309 0.512 -5.263 7.401 -0.702 3.002 0.421
C15 1.726 0.353 -4.985 1.607 0.294 -4.907 -7.635 0.281 2.546 0.545
S16 1.721 0.105 -3.263 1.765 0.055 -3.218 1.788 -0.705 -0.098 0.055
C17 -1.108 -0.464 1.718 -1.131 -0.584 1.714 -1.081 -6.483 2.787 0.396
C18 -0.496 -1.469 2.703 -0.600 -1.564 2.554 -11.158 -0.221 -6.508 1.076
H19 0.440 -3.935 3.349 0.398 -4.013 3.339 -0.109 -0.818 -0.655 0.037
H20 -0.422 -3.277 4.816 -0.384 -3.243 4.743 1.706 0.111 -1.354 0.084
H21 1.194 -3.892 4.968 1.213 -4.004 4.918 0.852 -0.658 0.188 0.040
H22 2.345 -0.153 3.341 2.304 -0.029 3.355 2.361 0.597 1.130 -0.003
H23 1.220 1.690 1.921 1.339 1.705 1.862 3.413 5.805 -1.002 0.276
H24 -2.172 1.413 0.383 -2.067 1.405 0.332 2.898 -0.197 0.026 0.152
H25 -0.849 3.530 0.386 -1.004 3.522 0.342 0.155 3.776 -5.181 0.087
H26 0.814 1.875 -0.707 0.753 1.743 -0.723 -1.622 -1.070 -1.099 0.129
H27 -0.586 2.545 -2.465 -0.539 2.593 -2.505 -0.005 0.643 -1.341 0.042
H28 -1.548 0.067 -1.786 -1.581 0.016 -1.660 -2.337 -0.714 0.613 0.095
H29 0.029 -0.574 -1.112 -0.061 -0.571 -0.982 -0.398 -0.968 1.181 0.093
H30 -1.639 0.725 -4.235 -1.639 0.632 -4.204 2.477 -0.959 0.465 0.052
H31 0.033 0.685 -6.305 -0.010 0.680 -6.280 -1.469 0.491 -2.348 0.001
H32 2.539 0.160 -5.558 2.474 0.251 -5.543 2.234 -0.259 -1.580 -0.096
H33 -2.099 -0.919 1.366 -2.107 -0.746 1.272 1.426 1.653 0.062 0.134
H34 -1.193 -2.356 2.765 -1.166 -2.462 2.746 1.295 0.969 0.489 -0.039

Sum of the work: 6.077 eV. Energy above the relaxed shape: 6.237 eV

c1coc(N2CC2)c1:

atom x y z x0 y0 z0 Fx Fy Fz work
C1 1.888 -0.164 -1.442 1.920 -0.120 -1.578 3.351 -0.824 -8.009 0.580
C2 2.108 0.276 -0.214 2.152 0.261 -0.301 5.325 -0.277 -2.648 0.234
O3 1.039 0.267 0.424 0.990 0.276 0.414 -3.652 1.547 5.989 0.066
C4 0.049 -0.018 -0.330 -0.001 -0.111 -0.446 -3.592 -3.470 -6.698 0.640
N5 -1.342 -0.251 0.016 -1.315 -0.194 0.012 1.680 2.222 1.513 0.083
C6 -1.558 -0.655 1.390 -1.505 -0.641 1.399 3.236 1.084 1.529 0.100
C7 -1.749 0.801 1.160 -1.723 0.775 1.038 4.060 -9.614 -1.957 0.297
C8 0.539 -0.387 -1.711 0.510 -0.364 -1.675 -1.122 1.740 6.470 0.153
H9 2.682 -0.220 -2.477 2.657 -0.218 -2.355 -1.986 0.191 3.798 0.257
H10 3.048 0.584 0.153 3.037 0.546 0.238 0.322 0.304 1.006 0.035
H11 -0.652 -0.874 2.044 -0.614 -0.872 1.966 -1.142 0.018 -1.115 0.022
H12 -2.346 -1.304 1.552 -2.348 -1.299 1.541 -1.596 -0.980 0.186 -0.002
H13 -1.085 1.400 1.439 -0.979 1.488 1.365 5.526 4.729 2.160 0.421
H14 -2.602 1.062 1.047 -2.727 1.154 0.914 -10.209 3.491 -1.457 0.896
H15 -0.073 -0.780 -2.470 -0.055 -0.683 -2.530 -0.201 -0.159 -0.768 0.014

Sum of the work: 3.796 eV. Energy above the relaxed shape: 3.719 eV